**Isomers of C8H11F3O3S, computed (isolated molecules, 298.15 K, ±0.2 kcal/mol)**

isomer	ΔH relative to the lowest isomer listed (kcal/mol)
COC(=O)[C@@H]1CSC[C@@H](OC(F)(F)F)C1	1.2
COC(=O)[C@@H]1CSC[C@H](OC(F)(F)F)C1	0.0